Calculated bond dissociation enthalpy by substituent (isolated molecules, 298.15 K, from a machine-learned potential, ±0.5 kcal/mol):

substituent,molecule,product,bond dissociation enthalpy (kcal/mol)
4-methoxyphenyl,CCC(N=O)c1ccc(OC)cc1,[CH2]C + COc1ccc([CH]N=O)cc1,54.7
4-(trifluoromethyl)phenyl,CCC(N=O)c1ccc(C(F)(F)F)cc1,[CH2]C + O=N[CH]c1ccc(C(F)(F)F)cc1,55.5
propynyl,CC#CC(CC)N=O,CC#C[CH]N=O + [CH2]C,57.0
methyl,CCC(C)N=O,[CH2]C + C[CH]N=O,58.9
H,CCCN=O,[CH2]C + [CH2]N=O,59.7
nitro,CCC(N=O)[N+](=O)[O-],[CH2]C + O=N[CH][N+](=O)[O-],62.7

substituent,molecule,product,bond dissociation enthalpy (kcal/mol)
4-cyanophenyl,COc1cccc(Cc2ccc(C#N)cc2)c1,COc1c[c]ccc1 + [CH2]c1ccc(C#N)cc1,90.2
dimethylphosphino,COc1cccc(CP(C)C)c1,COc1c[c]ccc1 + [CH2]P(C)C,98.9
ethyl,CCCc1cccc(OC)c1,[CH2]CC + COc1c[c]ccc1,102.5
allyl,C=CCCc1cccc(OC)c1,[CH2]CC=C + COc1c[c]ccc1,102.8
H,COc1cccc(C)c1,COc1c[c]ccc1 + [CH3],102.9
carboxymethyl,COc1cccc(CCC(=O)O)c1,COc1c[c]ccc1 + [CH2]CC(=O)O,103.2
fluoro,COc1cccc(CF)c1,COc1c[c]ccc1 + [CH2]F,103.3
tert-butyl,COc1cccc(CC(C)(C)C)c1,COc1c[c]ccc1 + [CH2]C(C)(C)C,103.3
2-hydroxyethyl,COc1cccc(CCCO)c1,COc1c[c]ccc1 + [CH2]CCO,103.4
2-oxopropyl,COc1cccc(CCC(C)=O)c1,COc1c[c]ccc1 + [CH2]CC(C)=O,103.4
propargyl,C#CCCc1cccc(OC)c1,C#CC[CH2] + COc1c[c]ccc1,103.5

substituent,molecule,product,bond dissociation enthalpy (kcal/mol)
H,COC(C)(O)O,[CH3] + CC([O])(O)O,88.0
propynyl,CC#CCC(O)(O)OC,CC#CCC([O])(O)O + [CH3],88.0
ethynyl,C#CCC(O)(O)OC,C#CCC([O])(O)O + [CH3],88.4
4-cyanophenyl,COC(O)(O)Cc1ccc(C#N)cc1,[CH3] + N#Cc1ccc(CC([O])(O)O)cc1,88.7
acetamido,COC(O)(O)CNC(C)=O,[CH3] + CC(=O)NCC([O])(O)O,88.8
formyl,COC(O)(O)CC=O,[CH3] + [O]C(O)(O)CC=O,88.8